Calculated heats of reaction (gas phase, 298.15 K, from a machine-learned potential, ±0.7 kcal/mol)

reaction: type | heat of reaction (kcal/mol)
- COC(CCl)(OC)SC + water, O → COC(CO)(OC)SC + hydrogen chloride, Cl: exchange of chlorine for hydroxyl | 3.5
- COC(CCl)(OC)SC + hydrogen peroxide, OO → COC(CCl)(OC)S(C)=O + water, O: oxidation of the sulfur atom with hydrogen peroxide | -49.6
- COC(CCl)(OC)SC + chlorine, ClCl → COC(OC)(SC)C(Cl)Cl + hydrogen chloride, Cl: chlorination of a saturated carbon | -23.1
- COC(CCl)(OC)SC + methane, C → chloroethane, CCCl + COC(OC)SC: exchange of groups with methane | 4.4
- COC(CCl)(OC)SC + chlorine, ClCl → COC(CCl)(OCCl)SC + hydrogen chloride, Cl: chlorination of a saturated carbon | -30.0
- COC(CCl)(OC)SC + methane, C → chloromethane, CCl + COC(C)(OC)SC: exchange of groups with methane | 1.9
- CC(=O)c1cocc1C(=O)O + methanol, CO → COC(=O)c1cocc1C(C)=O + water, O: esterification with methanol | -1.6
- CC(=O)c1cocc1C(=O)O → CC(=O)c1ccoc1 + carbon dioxide, O=C=O: loss of carbon dioxide | -4.5
- CC(=O)c1cocc1C(=O)O + methane, C → CC(=O)c1cocc1C + formic acid, O=CO: exchange of groups with methane | 9.0
- CC(=O)c1cocc1C(=O)O + chlorine, ClCl → CC(=O)c1c(C(=O)O)coc1Cl + hydrogen chloride, Cl: chlorination of the aromatic ring | -24.7
- CC(=O)c1cocc1C(=O)O + hydrogen, [H][H] → CC(O)c1cocc1C(=O)O: hydrogenation of the C=O bond | -14.2
- CC(=O)c1cocc1C(=O)O + nitric acid, O[N+](=O)[O-] → CC(=O)c1coc([N+](=O)[O-])c1C(=O)O + water, O: nitration of the aromatic ring with nitric acid | -15.4
- CC(=O)c1cocc1C(=O)O + methanol, CO → COC(C)(O)c1cocc1C(=O)O: addition of methanol to the carbonyl group | -7.3
- CC(=O)c1cocc1C(=O)O + methylamine, CN → CNC(=O)c1cocc1C(C)=O + water, O: condensation of the acid with methylamine | -8.8
- CC(C)(C)c1cc(C2CC2)cc([N+](=O)[O-])n1 + chlorine, ClCl → CC(C)(C)c1cc(C2(Cl)CC2)cc([N+](=O)[O-])n1 + hydrogen chloride, Cl: chlorination of a saturated carbon | -27.1
- CC(C)(C)c1cc(C2CC2)cc([N+](=O)[O-])n1 + hydrogen, [H][H] → CCCc1cc([N+](=O)[O-])nc(C(C)(C)C)c1: opening of the three-membered ring with hydrogen | -35.2
- CC(C)(C)c1cc(C2CC2)cc([N+](=O)[O-])n1 + chlorine, ClCl → CC(C)(C)c1cc(C2CC2Cl)cc([N+](=O)[O-])n1 + hydrogen chloride, Cl: chlorination of a saturated carbon | -26.8
- CC(C)(C)c1cc(C2CC2)cc([N+](=O)[O-])n1 + hydrogen, [H][H] → CC(C)c1cc([N+](=O)[O-])nc(C(C)(C)C)c1: opening of the three-membered ring with hydrogen | -36.2
- CC(C)(C)c1cc(C2CC2)cc([N+](=O)[O-])n1 + nitric acid, O[N+](=O)[O-] → CC(C)(C)c1cc(C2CC2)c([N+](=O)[O-])c([N+](=O)[O-])n1 + water, O: nitration of the aromatic ring with nitric acid | -18.4
- CC(C)(C)c1cc(C2CC2)cc([N+](=O)[O-])n1 + nitric acid, O[N+](=O)[O-] → CC(C)(C)c1nc([N+](=O)[O-])cc(C2CC2)c1[N+](=O)[O-] + water, O: nitration of the aromatic ring with nitric acid | -19.8
- CC(C)(C)c1cc(C2CC2)cc([N+](=O)[O-])n1 + chlorine, ClCl → CC(C)(C)c1nc([N+](=O)[O-])cc(C2CC2)c1Cl + hydrogen chloride, Cl: chlorination of the aromatic ring | -22.8
- C#Cc1cccc(NC(=O)CBr)c1 + hydrogen chloride, Cl → C#Cc1cccc(NC(=O)CCl)c1 + hydrogen bromide, Br: exchange of bromine for chlorine | 1.9
- C#Cc1cccc(NC(=O)CBr)c1 + chlorine, ClCl → C#Cc1cccc(NC(=O)C(Cl)Br)c1 + hydrogen chloride, Cl: chlorination of a saturated carbon | -23.4
- C#Cc1cccc(NC(=O)CBr)c1 + methane, C → acetylene, C#C + Cc1cccc(NC(=O)CBr)c1: exchange of groups with methane | 7.6
- C#Cc1cccc(NC(=O)CBr)c1 + chlorine, ClCl → C#Cc1cccc(NC(=O)CBr)c1Cl + hydrogen chloride, Cl: chlorination of the aromatic ring | -28.7
- C#Cc1cccc(NC(=O)CBr)c1 + hydrogen, [H][H] → C=Cc1cccc(NC(=O)CBr)c1: hydrogenation of the C#C bond to C=C | -41.3
- C#Cc1cccc(NC(=O)CBr)c1 + nitric acid, O[N+](=O)[O-] → C#Cc1cc(NC(=O)CBr)cc([N+](=O)[O-])c1 + water, O: nitration of the aromatic ring with nitric acid | -28.9
- C#Cc1cccc(NC(=O)CBr)c1 + chlorine, ClCl → C#Cc1cc(Cl)cc(NC(=O)CBr)c1 + hydrogen chloride, Cl: chlorination of the aromatic ring | -28.6
- C#Cc1cccc(NC(=O)CBr)c1 + methane, C → C#Cc1cccc(NC=O)c1 + bromoethane, CCBr: exchange of groups with methane | 6.7
- N#CCOC(=O)C(O)CO → C=C(O)C(=O)OCC#N + water, O: loss of water | 4.8
- N#CCOC(=O)C(O)CO + water, O → N#CCO + O=C(O)C(O)CO: hydrolysis of the C(=O)-O bond | 2.0
- N#CCOC(=O)C(O)CO + chlorine, ClCl → N#CCOC(=O)C(O)(Cl)CO + hydrogen chloride, Cl: chlorination of a saturated carbon | -30.6
- N#CCOC(=O)C(O)CO → N#CCOC(=O)C(=O)CO + hydrogen, [H][H]: loss of hydrogen from the alcohol | 24.0
- N#CCOC(=O)C(O)CO + methane, C → CC(O)CO + N#CCOC=O: exchange of groups with methane | 9.0
- N#CCOC(=O)C(O)CO + methane, C → CC(=O)OCC#N + ethylene glycol, OCCO: exchange of groups with methane | 5.3
- N#CCOC(=O)C(O)CO → N#CCOC(=O)C(O)C=O + hydrogen, [H][H]: loss of hydrogen from the alcohol | 22.8
- N#CCOC(=O)C(O)CO + water, O → NC(=O)COC(=O)C(O)CO: addition of water to the C≡N bond | -25.7
- Cc1cccc(NCS)c1 + chlorine, ClCl → SCNc1cccc(CCl)c1 + hydrogen chloride, Cl: chlorination of a saturated carbon | -27.2
- Cc1cccc(NCS)c1 + nitric acid, O[N+](=O)[O-] → Cc1cc(NCS)cc([N+](=O)[O-])c1 + water, O: nitration of the aromatic ring with nitric acid | -31.3
- Cc1cccc(NCS)c1 + nitric acid, O[N+](=O)[O-] → Cc1ccc([N+](=O)[O-])c(NCS)c1 + water, O: nitration of the aromatic ring with nitric acid | -32.0
- Cc1cccc(NCS)c1 + chlorine, ClCl → Cc1cccc(NC(S)Cl)c1 + hydrogen chloride, Cl: chlorination of a saturated carbon | -29.5
- Cc1cccc(NCS)c1 + chlorine, ClCl → Cc1cc(NCS)ccc1Cl + hydrogen chloride, Cl: chlorination of the aromatic ring | -29.9
- Cc1cccc(NCS)c1 + chlorine, ClCl → Cc1ccc(Cl)c(NCS)c1 + hydrogen chloride, Cl: chlorination of the aromatic ring | -30.3